**Calculated hydrolysis of the C(=O)-N bond with O by substituent (gas phase, 298.15 K, ±0.6 kcal/mol)**

substituent	molecule	product	reaction enthalpy (kcal/mol)
dihydroxyboryl	N#CCN(B(O)O)C(=O)O	N#CCNB(O)O + O=C(O)O	8.5
4-chlorophenyl	N#CCN(C(=O)O)c1ccc(Cl)cc1	N#CCNc1ccc(Cl)cc1 + O=C(O)O	3.0
cyanomethyl	N#CCN(CC#N)C(=O)O	N#CCNCC#N + O=C(O)O	5.0
phenyl	N#CCN(C(=O)O)c1ccccc1	N#CCNc1ccccc1 + O=C(O)O	3.2
H	N#CCNC(=O)O	N#CCN + O=C(O)O	5.6
2-thienyl	N#CCN(C(=O)O)c1cccs1	N#CCNc1cccs1 + O=C(O)O	4.6
propargyl	C#CCN(CC#N)C(=O)O	C#CCNCC#N + O=C(O)O	6.2
trimethylsilyl	C[Si](C)(C)N(CC#N)C(=O)O	C[Si](C)(C)NCC#N + O=C(O)O	8.2